Reaction thermochemistry, computed (gas phase, 298.15 K, from a machine-learned potential, ±0.7 kcal/mol):

{"reaction": "CN1CCN(Br)CC1 + ClCl (chlorine) ⇌ CN1CCN(Br)C(Cl)C1 + Cl (hydrogen chloride)", "type": "chlorination of a saturated carbon", "delta_h_kcal_per_mol": -29.9, "delta_g_kcal_per_mol": -29.3}
{"reaction": "CN1CCN(Br)CC1 + ClCl (chlorine) ⇌ CN1CCN(Br)CC1Cl + Cl (hydrogen chloride)", "type": "chlorination of a saturated carbon", "delta_h_kcal_per_mol": -32.2, "delta_g_kcal_per_mol": -31.7}
{"reaction": "O=[N+]([O-])c1ccc(C(CBr)=NO)cc1 + C (methane) ⇌ CCBr (bromoethane) + O=[N+]([O-])c1ccc(C=NO)cc1", "type": "exchange of groups with methane", "delta_h_kcal_per_mol": 3.3, "delta_g_kcal_per_mol": 0.4}
{"reaction": "O=[N+]([O-])c1ccc(C(CBr)=NO)cc1 + [H][H] (hydrogen) ⇌ O=[N+]([O-])c1ccc(C(CBr)NO)cc1", "type": "hydrogenation of the C=N bond", "delta_h_kcal_per_mol": -14.3, "delta_g_kcal_per_mol": -5.9}
{"reaction": "O=[N+]([O-])c1ccc(C(CBr)=NO)cc1 + ClCl (chlorine) ⇌ O=[N+]([O-])c1ccc(C(=NO)C(Cl)Br)cc1 + Cl (hydrogen chloride)", "type": "chlorination of a saturated carbon", "delta_h_kcal_per_mol": -22.9, "delta_g_kcal_per_mol": -22.1}
{"reaction": "O=[N+]([O-])c1ccc(C(CBr)=NO)cc1 + 3 [H][H] (hydrogen) ⇌ Nc1ccc(C(CBr)=NO)cc1 + 2 O (water)", "type": "reduction of the nitro group with hydrogen", "delta_h_kcal_per_mol": -110.6, "delta_g_kcal_per_mol": -107.5}
{"reaction": "CC(=O)OCC(O)CC#N + O (water) ⇌ CC(=O)O (acetic acid) + N#CCC(O)CO", "type": "hydrolysis of the C(=O)-O bond", "delta_h_kcal_per_mol": 3.4, "delta_g_kcal_per_mol": 1.6}
{"reaction": "CC(=O)OCC(O)CC#N + ClCl (chlorine) ⇌ CC(=O)OCC(O)C(Cl)C#N + Cl (hydrogen chloride)", "type": "chlorination of a saturated carbon", "delta_h_kcal_per_mol": -24.4, "delta_g_kcal_per_mol": -22.8}
{"reaction": "CC(=O)OCC(O)CC#N ⇌ CC(=O)OCC(=O)CC#N + [H][H] (hydrogen)", "type": "loss of hydrogen from the alcohol", "delta_h_kcal_per_mol": 19.8, "delta_g_kcal_per_mol": 10.6}
{"reaction": "CC(=O)OCC(O)CC#N + O (water) ⇌ CC(=O)OCC(O)CC(N)=O", "type": "addition of water to the C≡N bond", "delta_h_kcal_per_mol": -20.3, "delta_g_kcal_per_mol": -8.2}
{"reaction": "C#CC(CS(C)(=O)=O)OC(C)=O + ClCl (chlorine) ⇌ C#CC(CS(=O)(=O)CCl)OC(C)=O + Cl (hydrogen chloride)", "type": "chlorination of a saturated carbon", "delta_h_kcal_per_mol": -21.4, "delta_g_kcal_per_mol": -20.6}
{"reaction": "C#CC(CS(C)(=O)=O)OC(C)=O + ClCl (chlorine) ⇌ C#CC(CS(C)(=O)=O)OC(=O)CCl + Cl (hydrogen chloride)", "type": "chlorination of a saturated carbon", "delta_h_kcal_per_mol": -22.3, "delta_g_kcal_per_mol": -22.0}
{"reaction": "C#CC(CS(C)(=O)=O)OC(C)=O + C (methane) ⇌ C#CCOC(C)=O + CCS(C)(=O)=O", "type": "exchange of groups with methane", "delta_h_kcal_per_mol": 4.5, "delta_g_kcal_per_mol": 0.5}
{"reaction": "C#CC(CS(C)(=O)=O)OC(C)=O + O (water) ⇌ C#CC(O)CS(C)(=O)=O + CC(=O)O (acetic acid)", "type": "hydrolysis of the C(=O)-O bond", "delta_h_kcal_per_mol": 1.9, "delta_g_kcal_per_mol": -0.7}
{"reaction": "O=CCCCc1ccc([N+](=O)[O-])cc1 + C (methane) ⇌ CC=O (acetaldehyde) + CCCc1ccc([N+](=O)[O-])cc1", "type": "exchange of groups with methane", "delta_h_kcal_per_mol": 2.8, "delta_g_kcal_per_mol": -0.2}
{"reaction": "O=CCCCc1ccc([N+](=O)[O-])cc1 + OO (hydrogen peroxide) ⇌ O=C(O)CCCc1ccc([N+](=O)[O-])cc1 + O (water)", "type": "oxidation of the C(=O)-H group with hydrogen peroxide", "delta_h_kcal_per_mol": -88.8, "delta_g_kcal_per_mol": -87.3}
{"reaction": "O=CCCCc1ccc([N+](=O)[O-])cc1 + ClCl (chlorine) ⇌ O=CCCCc1ccc([N+](=O)[O-])cc1Cl + Cl (hydrogen chloride)", "type": "chlorination of the aromatic ring", "delta_h_kcal_per_mol": -28.7, "delta_g_kcal_per_mol": -28.0}
{"reaction": "O=CCCCc1ccc([N+](=O)[O-])cc1 + [H][H] (hydrogen) ⇌ O=[N+]([O-])c1ccc(CCCCO)cc1", "type": "hydrogenation of the C=O bond", "delta_h_kcal_per_mol": -16.2, "delta_g_kcal_per_mol": -7.8}
{"reaction": "CSC=Cc1cccc(O)c1 + ClCl (chlorine) ⇌ CSC=Cc1cccc(O)c1Cl + Cl (hydrogen chloride)", "type": "chlorination of the aromatic ring", "delta_h_kcal_per_mol": -30.2, "delta_g_kcal_per_mol": -29.3}
{"reaction": "CSC=Cc1cccc(O)c1 + Cl (hydrogen chloride) ⇌ CSCC(Cl)c1cccc(O)c1", "type": "addition of hydrogen chloride to the C=C bond", "delta_h_kcal_per_mol": -12.2, "delta_g_kcal_per_mol": -0.6}
{"reaction": "CSC=Cc1cccc(O)c1 + O (water) ⇌ CSCC(O)c1cccc(O)c1", "type": "addition of water to the C=C bond", "delta_h_kcal_per_mol": -9.0, "delta_g_kcal_per_mol": 3.0}
{"reaction": "CSC=Cc1cccc(O)c1 + [H][H] (hydrogen) ⇌ CSCCc1cccc(O)c1", "type": "hydrogenation of the C=C bond", "delta_h_kcal_per_mol": -26.1, "delta_g_kcal_per_mol": -16.6}